Calculated conformers (gas phase, atoms numbered as in the SMILES, hydrogens last, machine-learned potential, ±0.004 eV)

**CC(=O)/N=C/[C@H]1CO1**

conformer	shape	ΔE (eV)
1	C1-C2-N4-C5 -132°; N4-C5-C6-C7 146°	0.000
2	C1-C2-N4-C5 137°; N4-C5-C6-C7 143°	0.020

15
CC(=O)/N=C/[C@H]1CO1 conformer 1, 0.000 eV
C -1.4993 -2.4424 -0.8008
C -1.5032 -1.0124 -0.3505
O -2.4403 -0.4652 0.1788
N -0.3046 -0.3203 -0.6702
C 0.2199 0.3545 0.2702
C 1.4203 1.1730 0.0365
C 1.5793 2.4281 0.7802
O 2.3082 1.2669 1.1558
H -2.3997 -2.9392 -0.4562
H -0.6128 -2.9494 -0.4224
H -1.4477 -2.4709 -1.8881
H -0.1896 0.3664 1.2837
H 1.8946 1.0601 -0.9290
H 0.8081 2.7312 1.4769
H 2.1669 3.2195 0.3350

15
CC(=O)/N=C/[C@H]1CO1 conformer 2, 0.020 eV
C 0.0658 2.5717 1.3677
C -0.6118 1.2376 1.2839
O -1.1991 0.7117 2.1975
N -0.5581 0.6635 -0.0183
C -0.2847 -0.5772 -0.0657
C -0.2259 -1.2856 -1.3545
C 0.7838 -2.3334 -1.5492
O -0.5706 -2.6728 -1.2887
H 1.0854 2.4949 0.9927
H -0.4599 3.2755 0.7244
H 0.0615 2.9253 2.3927
H -0.0834 -1.1698 0.8305
H -0.6067 -0.7471 -2.2123
H 1.1279 -2.5373 -2.5543
H 1.4755 -2.5572 -0.7465

**CC(=O)/N=C\[C@H]1CO1**

conformer	shape	ΔE (eV)
1	C1-C2-N4-C5 -102°; N4-C5-C6-C7 -53°	0.000
2	C1-C2-N4-C5 -114°; N4-C5-C6-C7 140°	0.063
3	C1-C2-N4-C5 -110°; N4-C5-C6-C7 138°	0.064

15
CC(=O)/N=C\[C@H]1CO1 conformer 1, 0.000 eV
C -0.5876 1.9111 -1.0130
C -0.4346 1.2418 0.3215
O -1.3336 1.0852 1.1151
N 0.8994 0.9556 0.6766
C 1.4156 -0.1974 0.5910
C 0.7692 -1.4251 0.0550
C -0.5404 -1.8745 0.5566
O -0.4120 -1.2338 -0.7121
H -1.6419 2.0771 -1.2072
H -0.0567 2.8617 -1.0035
H -0.1551 1.2873 -1.7922
H 2.4412 -0.3166 0.9340
H 1.4516 -2.1683 -0.3410
H -0.7798 -2.9282 0.5092
H -1.0353 -1.2758 1.3100

15
CC(=O)/N=C\[C@H]1CO1 conformer 2, 0.063 eV
C 0.4461 1.0332 2.2508
C 0.2729 1.4531 0.8185
O 1.0583 2.1439 0.2141
N -0.9619 1.0578 0.2642
C -1.0226 0.2035 -0.6719
C 0.1124 -0.5374 -1.2681
C -0.0799 -1.9536 -1.6093
O -0.1122 -0.9545 -2.6173
H -0.3411 1.4833 2.8536
H 1.4194 1.3522 2.6075
H 0.3441 -0.0482 2.3395
H -1.9978 -0.0344 -1.0926
H 1.1097 -0.1724 -1.0628
H -1.0326 -2.4237 -1.3980
H 0.7853 -2.6028 -1.6282

15
CC(=O)/N=C\[C@H]1CO1 conformer 3, 0.064 eV
C 2.0383 1.2606 0.5938
C 1.3505 0.0035 1.0470
O 1.0590 -0.2339 2.1951
N 1.1530 -0.9369 0.0157
C -0.0051 -1.1827 -0.4400
C -1.2670 -0.5147 -0.0472
C -2.2278 -0.1664 -1.1032
O -2.4401 -1.2991 -0.2738
H 1.3828 1.8081 -0.0845
H 2.9432 1.0120 0.0437
H 2.2730 1.8751 1.4563
H -0.1089 -1.9471 -1.2078
H -1.2661 0.0504 0.8755
H -2.9012 0.6634 -0.9368
H -1.9834 -0.3922 -2.1339

**CC(=O)/N=C/CC#N**

conformer	shape	ΔE (eV)
1	C1-C2-N4-C5 130°; N4-C5-C6-C7 128°	0.000
2	C1-C2-N4-C5 -179°; N4-C5-C6-C7 0°	0.074

14
CC(=O)/N=C/CC#N conformer 1, 0.000 eV
C -1.8219 1.8495 -0.2977
C -0.8836 1.2168 0.6840
O -0.4649 1.7509 1.6806
N -0.5706 -0.1378 0.3702
C 0.6602 -0.4385 0.3586
C 1.0915 -1.8590 0.1240
C 2.0822 -1.9459 -0.9491
N 2.8640 -1.9868 -1.7990
H -2.7702 1.3151 -0.2767
H -1.4219 1.7567 -1.3065
H -1.9727 2.8923 -0.0420
H 1.4422 0.3021 0.5358
H 0.2225 -2.4653 -0.1201
H 1.5431 -2.2500 1.0379

14
CC(=O)/N=C/CC#N conformer 2, 0.074 eV
C 0.9622 -1.9370 1.4476
C 0.9110 -0.4723 1.1640
O 1.5273 0.3655 1.7724
N 0.0183 -0.1671 0.0595
C -0.0507 1.0656 -0.2333
C -0.9199 1.5681 -1.3447
C -1.6552 0.5204 -2.0482
N -2.2536 -0.2779 -2.6297
H 1.2529 -2.4660 0.5413
H -0.0401 -2.2806 1.7013
H 1.6545 -2.1439 2.2559
H 0.5219 1.8175 0.3132
H -1.6280 2.2938 -0.9400
H -0.3005 2.1138 -2.0592

**CC(=O)/N=C/CCl**

conformer	shape	ΔE (eV)
1	C1-C2-N4-C5 -126°; N4-C5-C6-Cl7 -123°	0.000
2	C1-C2-N4-C5 -131°; N4-C5-C6-Cl7 -124°	0.001

13
CC(=O)/N=C/CCl conformer 1, 0.000 eV
C -0.9234 1.3254 1.7227
C 0.3218 0.9348 0.9854
O 1.4423 1.0572 1.4157
N 0.0693 0.4548 -0.3284
C 0.5520 -0.6819 -0.6192
C 0.3977 -1.2388 -1.9929
Cl -0.4096 -2.8280 -1.8986
H -0.6676 1.6717 2.7180
H -1.4381 2.1086 1.1689
H -1.5991 0.4729 1.7792
H 1.0940 -1.2896 0.1078
H -0.2075 -0.5808 -2.6056
H 1.3683 -1.4065 -2.4530

13
CC(=O)/N=C/CCl conformer 2, 0.001 eV
C 2.1791 0.7261 -0.6180
C 0.8067 0.3270 -1.0695
O 0.5322 -0.0407 -2.1854
N -0.1858 0.4955 -0.0639
C -0.9553 -0.4942 0.1346
C -2.0707 -0.3980 1.1182
Cl -1.9150 -1.7107 2.3175
H 2.9117 0.4197 -1.3565
H 2.4004 0.2873 0.3532
H 2.2050 1.8085 -0.4977
H -0.8389 -1.4392 -0.3997
H -2.0383 0.5509 1.6407
H -3.0311 -0.5322 0.6265